**Geometry, computed (isolated molecules, Å, at the energy minimum)**

**C#Cc1nc(Cc2ccccc2)c[nH]1, C12H10N2**

24
C#Cc1nc(Cc2ccccc2)c[nH]1
H -0.2966 1.7283 -0.4503
C 1.6017 -0.1901 -0.1384
N -0.1411 -0.4253 -1.9182
H 0.5415 -3.0389 -0.0128
C -2.7197 -1.2264 -4.2729
H 1.1617 1.3264 4.2550
H 2.1571 0.4199 -0.8528
C -0.1203 2.3623 2.8803
H -1.2739 3.2029 1.2761
C 0.2091 -2.2874 -0.7052
C -1.9016 -1.2797 -3.3882
C 0.5882 -0.9836 -0.8964
H 2.1413 -0.1347 2.5247
H -1.2725 -3.3851 -1.7772
H 2.3132 -0.8688 0.3323
C -0.9518 -1.3773 -2.3374
C 1.3915 0.5966 2.2499
N -0.7746 -2.5265 -1.6289
H -3.4346 -1.1629 -5.0551
H -0.5502 3.0047 3.6357
C 0.8402 1.4211 3.2271
C 0.9927 0.7020 0.9201
C 0.0253 1.6496 0.5795
C -0.5262 2.4728 1.5530

Rotational constants (GHz): 1.646, 0.358, 0.317

**CC(C)(C)c1oc(C2CC2)cc1C(F)(F)F, C12H15F3O**

31
CC(C)(C)c1oc(C2CC2)cc1C(F)(F)F
F 0.2728 3.5272 -0.9720
C 1.5482 -0.0040 -0.8131
C -1.6587 -0.0104 0.8441
H 2.8635 0.7544 0.7443
C -2.7184 -0.9259 1.2688
H -2.9353 -2.7172 2.5647
C 2.6459 -0.1871 0.2430
F -0.3080 3.8167 1.0763
H -4.0983 -2.4006 0.3443
H -3.5373 -0.4309 1.7686
H 0.5126 -1.2526 -2.2632
C 0.2811 0.4404 -0.1308
H 2.2216 -1.6372 -2.0315
C -1.4883 1.3272 0.9534
C 2.0004 1.0197 -1.8557
H -2.1564 2.0296 1.4178
C -3.0576 -2.1279 0.4230
H -1.3228 -2.5833 1.7185
C 0.3454 2.9868 0.2542
H 2.2646 1.9740 -1.4096
O -0.5928 -0.5563 0.1924
F 1.6398 3.0270 0.6107
C 1.3059 -1.3394 -1.5212
C -0.2313 1.6201 0.3273
H 3.5589 -0.5461 -0.2339
H 1.2226 1.1889 -2.5997
C -2.3679 -2.3153 1.7397
H 1.0329 -2.1240 -0.8186
H 2.3413 -0.9171 0.9929
H 2.8844 0.6349 -2.3647
H -2.4688 -2.2714 -0.4700

Rotational constants (GHz): 0.734, 0.401, 0.296

**C=COC(=O)COC(F)(F)F, C5H5F3O3**

16
C=COC(=O)COC(F)(F)F
F 4.0922 -0.3006 -0.4397
H -3.8458 -0.1254 -0.0243
C 2.8487 -0.6392 -0.7029
H -4.1609 1.6871 0.2537
C 0.7984 -0.9837 0.3399
O -1.2836 0.0345 0.2520
H -1.7212 2.0474 0.5522
F 2.3049 0.2818 -1.4999
C -3.4690 0.8644 0.1819
O 0.4852 1.3947 0.6610
C 0.0275 0.3157 0.4375
F 2.8602 -1.7832 -1.3996
H 0.5430 -1.4930 -0.5879
H 0.5034 -1.6219 1.1690
C -2.1749 1.0916 0.3455
O 2.1920 -0.7700 0.4616

Rotational constants (GHz): 3.151, 0.494, 0.478

**C=C/C=C(\C=O)C(=O)F, C6H5FO2**

14
C=C/C=C(\C=O)C(=O)F
H 1.4671 2.2257 1.2802
O 1.3010 0.3692 2.0384
C -0.2749 -1.4539 0.3781
C -0.2898 -0.2250 -0.3815
C 0.2952 0.9517 -0.0495
H -1.4354 -2.5082 -1.0412
F -0.5313 1.8569 -2.0623
C 1.0821 1.2016 1.1861
C -0.9103 -2.5370 -0.0952
O 0.6221 3.2026 -0.7642
H -0.8339 -0.2584 -1.3177
C 0.1748 2.1177 -0.9416
H -0.9170 -3.4680 0.4513
H 0.2504 -1.4752 1.3191

Rotational constants (GHz): 2.339, 1.183, 0.785

**COc1ccc(/C(C[SiH3])=N/O)cc1, C9H13NO2Si**

26
COc1ccc(/C(C[SiH3])=N/O)cc1
C 0.4136 -0.5679 -0.1053
C 0.9393 3.5662 2.6937
H 0.2514 3.0915 3.3954
H 0.3690 4.0642 1.9077
C 1.3087 1.6092 1.4245
H -0.7805 2.1130 1.6061
C 1.7835 -0.3681 0.1323
H 1.5461 4.2957 3.2188
H -1.9518 -1.8750 0.0391
N 0.8404 -2.2889 -1.6423
C 2.2246 0.6997 0.8841
C -0.0506 1.4286 1.2035
H -2.5550 0.1307 -2.0980
Si -2.4798 -1.3296 -2.3063
H -1.5452 0.2297 0.2756
H 1.0583 -3.6862 -2.8463
H -1.8516 -1.5972 -3.6102
H -1.5486 -3.2016 -1.0534
C -0.4838 0.3408 0.4438
H 2.4929 -1.0692 -0.2809
O 0.2910 -3.3550 -2.3752
H -3.8507 -1.8784 -2.2918
H 3.2770 0.8524 1.0748
C -0.0527 -1.7068 -0.9232
O 1.8435 2.6249 2.1488
C -1.4891 -2.1227 -0.9151

Rotational constants (GHz): 1.502, 0.335, 0.283